# Bonds broken and formed, calculated (gas phase, 298.15 K, bond dissociation enthalpies in kcal/mol, from a machine-learned potential, ±0.5 kcal/mol)

NC(CC=O)CC(F)(F)F + S → NC(CS)CC=O + FC(F)F; broken C-C in NC(CC=O)CC(F)(F)F 100.9, S-H in S 90.9; formed C-S in NC(CS)CC=O 76.1, C-H in FC(F)F 106.6; ΔH 191.8 - 182.7 = 9.1 kcal/mol